Computed bond strengths (isolated molecules, 298.15 K, machine-learned potential, ±2 kJ/mol)

CN1CCC(F)CC1=O:

| bond | radicals formed | bond dissociation enthalpy (kJ/mol) |
| --- | --- | --- |
| C-N | [CH3] + O=C1CC(F)CC[N]1 | 387 |
| C-F | CN1CC[CH]CC1=O + [F] | 479 |
| C-H | [CH2]N1CCC(F)CC1=O + [H] | 392 |
| C-H | CN1[CH]CC(F)CC1=O + [H] | 383 |
| C-H | CN1C[CH]C(F)CC1=O + [H] | 423 |
| C-H | CN1CC[C](F)CC1=O + [H] | 415 |
| C-H | CN1CCC(F)[CH]C1=O + [H] | 403 |

CN1CCC(O)CC1=O:

| bond | radicals formed | bond dissociation enthalpy (kJ/mol) |
| --- | --- | --- |
| C-N | [CH3] + O=C1CC(O)CC[N]1 | 385 |
| C-O | CN1CC[CH]CC1=O + [OH] | 401 |
| C-H | [CH2]N1CCC(O)CC1=O + [H] | 392 |
| C-H | CN1[CH]CC(O)CC1=O + [H] | 383 |
| C-H | CN1C[CH]C(O)CC1=O + [H] | 425 |
| C-H | CN1CC[C](O)CC1=O + [H] | 397 |
| O-H | CN1CCC([O])CC1=O + [H] | 447 |
| C-H | CN1CCC(O)[CH]C1=O + [H] | 400 |

CN1CCC(S)CC1=O:

| bond | radicals formed | bond dissociation enthalpy (kJ/mol) |
| --- | --- | --- |
| C-N | [CH3] + O=C1CC(S)CC[N]1 | 387 |
| C-S | CN1CC[CH]CC1=O + [SH] | 310 |
| C-H | [CH2]N1CCC(S)CC1=O + [H] | 392 |
| C-H | CN1[CH]CC(S)CC1=O + [H] | 380 |
| C-H | CN1C[CH]C(S)CC1=O + [H] | 412 |
| C-H | CN1CC[C](S)CC1=O + [H] | 389 |
| S-H | CN1CCC([S])CC1=O + [H] | 368 |
| C-H | CN1CCC(S)[CH]C1=O + [H] | 391 |

CN1CCCCC1=O:

| bond | radicals formed | bond dissociation enthalpy (kJ/mol) |
| --- | --- | --- |
| C-N | [CH3] + O=C1CCCC[N]1 | 384 |
| C-H | [CH2]N1CCCCC1=O + [H] | 391 |
| C-H | CN1[CH]CCCC1=O + [H] | 380 |
| C-H | CN1C[CH]CCC1=O + [H] | 416 |
| C-H | CN1CC[CH]CC1=O + [H] | 414 |
| C-H | CN1CCC[CH]C1=O + [H] | 392 |

COC1CCNC(=O)C1:

| bond | radicals formed | bond dissociation enthalpy (kJ/mol) |
| --- | --- | --- |
| C-O | [CH3] + [O]C1CCNC(=O)C1 | 355 |
| C-O | C[O] + O=C1C[CH]CCN1 | 362 |
| C-H | [CH2]OC1CCNC(=O)C1 + [H] | 402 |
| C-H | CO[C]1CCNC(=O)C1 + [H] | 399 |
| C-H | COC1[CH]CNC(=O)C1 + [H] | 424 |
| C-H | COC1C[CH]NC(=O)C1 + [H] | 383 |
| N-H | COC1CC[N]C(=O)C1 + [H] | 449 |
| C-H | COC1[CH]C(=O)NCC1 + [H] | 400 |

CON1CCCCC1=O:

| bond | radicals formed | bond dissociation enthalpy (kJ/mol) |
| --- | --- | --- |
| C-O | [CH3] + [O]N1CCCCC1=O | 247 |
| N-O | C[O] + O=C1CCCC[N]1 | 251 |
| C-H | [CH2]ON1CCCCC1=O + [H] | 413 |
| C-H | CON1[CH]CCCC1=O + [H] | 386 |
| C-H | CON1C[CH]CCC1=O + [H] | 418 |
| C-H | CON1CC[CH]CC1=O + [H] | 415 |
| C-H | CON1CCC[CH]C1=O + [H] | 393 |